Enthalpies of homolysis of O=CN(C[SiH3])CCC(=O)O, calculated (isolated molecules, 298.15 K, machine-learned potential, ±0.5 kcal/mol):

bond: radicals formed | enthalpy of homolysis (kcal/mol)
C-Si: [CH2]N(C=O)CCC(=O)O + [SiH3] | 76.3
C-C: [CH2]N(C=O)C[SiH3] + [CH2]C(=O)O | 79.4
C-H: O=CN([CH][SiH3])CCC(=O)O + hydrogen atom ([H]) | 86.0
C-N: O=C[N]C[SiH3] + [CH2]CC(=O)O | 88.6
C-N: O=C[N]CCC(=O)O + [CH2][SiH3] | 88.8
C-N: formyl radical ([CH]=O) + O=C(O)CC[N]C[SiH3] | 89.9
Si-H: O=CN(C[SiH2])CCC(=O)O + hydrogen atom ([H]) | 92.2
C-C: [CH2]CN(C=O)C[SiH3] + O=[C]O | 93.7
C-H: O=[C]N(C[SiH3])CCC(=O)O + hydrogen atom ([H]) | 94.8
C-H: O=CN([CH]CC(=O)O)C[SiH3] + hydrogen atom ([H]) | 95.0
C-H: O=CN(C[SiH3])C[CH]C(=O)O + hydrogen atom ([H]) | 96.0
C-O: O=[C]CCN(C=O)C[SiH3] + hydroxyl radical ([OH]) | 110.2
O-H: [O]C(=O)CCN(C=O)C[SiH3] + hydrogen atom ([H]) | 110.4